Calculated bond lengths and angles (gas phase, atoms numbered as in the SMILES, hydrogens last)

**O/N=C\[C@H]1CCN[C@H]2CCCN[C@@H]12**

| bond | length (Å) |
| --- | --- |
| O1-N2 | 1.412 |
| N2=C3 | 1.277 |
| C3-C4 | 1.497 |
| C4-C5 | 1.535 |
| C5-C6 | 1.520 |
| C6-N7 | 1.459 |
| N7-C8 | 1.460 |
| C8-C9 | 1.524 |
| C9-C10 | 1.526 |
| C10-C11 | 1.525 |
| C11-N12 | 1.463 |
| N12-C13 | 1.460 |
| C13-C4 | 1.531 |
| C13-C8 | 1.535 |

| angle | value (degrees) |
| --- | --- |
| O1-N2-C3 | 111.1 |
| N2-C3-C4 | 126.3 |
| C3-C4-C5 | 111.7 |
| C3-C4-C13 | 111.6 |
| C5-C4-C13 | 110.8 |
| C4-C5-C6 | 109.8 |
| C5-C6-N7 | 109.4 |
| C6-N7-C8 | 111.8 |
| N7-C8-C9 | 110.5 |
| N7-C8-C13 | 108.0 |
| C9-C8-C13 | 110.2 |
| C8-C9-C10 | 112.0 |
| C9-C10-C11 | 110.3 |
| C10-C11-N12 | 112.9 |

**C=C/C=C(\c1nc(C=O)n[nH]1)N(C)C**

| bond | length (Å) |
| --- | --- |
| C1=C2 | 1.340 |
| C2-C3 | 1.450 |
| C3=C4 | 1.350 |
| C4-C5 | 1.466 |
| C5:N6 | 1.321 |
| N6:C7 | 1.360 |
| C7-C8 | 1.475 |
| C8=O9 | 1.206 |
| C7:N10 | 1.328 |
| N10:N11 | 1.339 |
| C4-N12 | 1.417 |
| N12-C13 | 1.451 |
| N12-C14 | 1.464 |
| N11:C5 | 1.354 |

| angle | value (degrees) |
| --- | --- |
| C1-C2-C3 | 121.7 |
| C2-C3-C4 | 126.4 |
| C3-C4-C5 | 123.3 |
| C3-C4-N12 | 124.5 |
| C5-C4-N12 | 112.0 |
| C4-C5-N6 | 129.9 |
| C4-C5-N11 | 120.8 |
| N6-C5-N11 | 109.3 |
| C5-N6-C7 | 102.9 |
| N6-C7-C8 | 125.6 |
| N6-C7-N10 | 115.1 |
| C8-C7-N10 | 119.3 |
| C7-C8-O9 | 124.1 |
| C7-N10-N11 | 101.9 |